Torsional profiles (computed, gas phase, the rest relaxed at each angle, atoms numbered as in the SMILES, hydrogens last, ±0.1 kcal/mol):

Cl/C=C/Cc1ccccc1:

C2-C3-C4-C5 angle (degrees): relative energy (kcal/mol)
-120: 0.2
-60: 2.8
0: 0.0
60: 2.8
120: 0.2
180: 2.7

CC(=O)C1=CCCC1:

C1-C2-C4-C5 angle (degrees): relative energy (kcal/mol)
-120: 4.3
-60: 3.5
0: 0.0
60: 3.5
120: 4.3
180: 1.9